Enthalpies of isomers (computed, gas phase, 298.15 K)

C4H5F3O2 (±0.4 kcal/mol)

| isomer | relative enthalpy (kcal/mol) |
| --- | --- |
| C[C@@H](C(=O)O)C(F)(F)F | 0.0 |
| O=COCCC(F)(F)F | 12.4 |
| CC(=O)[C@@H](O)C(F)(F)F | 17.8 |
| O[C@@H]1C[C@H]1OC(F)(F)F | 43.7 |
| CO[C@@]1(C(F)(F)F)CO1 | 55.2 |
| FC(F)(F)C1COOC1 | 80.9 |

C12H10FN (±0.2 kcal/mol)

| isomer | relative enthalpy (kcal/mol) |
| --- | --- |
| CC#C/N=C/C=C/c1ccc(F)cc1 | 0.0 |
| CC#C/N=C\C=C\c1ccc(F)cc1 | 0.7 |
| CC#C/N=C/C=C\c1ccc(F)cc1 | 3.1 |
| CC#C/N=C\C=C/c1ccc(F)cc1 | 4.0 |

C10H10N4OS (±0.7 kcal/mol)

| isomer | relative enthalpy (kcal/mol) |
| --- | --- |
| NC(=O)c1cnc(NCc2ccsc2)nc1 | 0.0 |
| CSc1n[nH]nc1NC(=O)c1ccccc1 | 24.8 |

C13H12N6O3S2 (±1 kcal/mol)

| isomer | relative enthalpy (kcal/mol) |
| --- | --- |
| C[C@@H](NC(=O)c1nnsn1)c1nc(S(N)(=O)=O)cc2ccccc12 | 0.0 |
| Cc1ccc(S(=O)(=O)Nc2cccs2)cc1NC(=O)c1nn[nH]n1 | 24.2 |

C8H17NO2Si (±0.2 kcal/mol)

| isomer | relative enthalpy (kcal/mol) |
| --- | --- |
| C/N=C(/CCC(=O)O)[Si](C)(C)C | 0.0 |
| C/N=C(\CCC(=O)O)[Si](C)(C)C | 1.3 |

C11H14O3S (±0.2 kcal/mol)

| isomer | relative enthalpy (kcal/mol) |
| --- | --- |
| C[S@@](=O)C[C@H](CC=O)Oc1ccccc1 | 0.0 |
| C[S@@](=O)C[C@@H](CC=O)Oc1ccccc1 | 0.5 |

C9H12N2 (±0.2 kcal/mol)

| isomer | relative enthalpy (kcal/mol) |
| --- | --- |
| c1nc2c([nH]1)[C@@H]1CC[C@@H]1CC2 | 0.0 |
| c1nc2c([nH]1)[C@@H]1CC[C@H]1CC2 | 12.0 |

C7H13O4P (±0.5 kcal/mol)

| isomer | relative enthalpy (kcal/mol) |
| --- | --- |
| CC(=O)COC(=O)CP(C)(C)=O | 0.0 |
| CP(C)CC(=O)OC(=O)CCO | 32.6 |